Conformers, computed (gas phase, atoms numbered as in the SMILES, hydrogens last, ±0.1 kcal/mol)

C=CC/C(=N\O)N(C)C

conformer: shape | ΔE (kcal/mol)
- 1: C1-C2-C3-C4 -125°; C2-C3-C4-N5 -79°; C4-N5-O6-H15 -177°; C3-C4-N7-C8 -47° | 0.00
- 2: C1-C2-C3-C4 11°; C2-C3-C4-N5 -86°; C4-N5-O6-H15 -178°; C3-C4-N7-C8 179° | 0.28
- 3: C1-C2-C3-C4 -129°; C2-C3-C4-N5 -119°; C4-N5-O6-H15 179°; C3-C4-N7-C8 41° | 0.89
- 4: C1-C2-C3-C4 121°; C2-C3-C4-N5 -115°; C4-N5-O6-H15 179°; C3-C4-N7-C8 43° | 1.52

C=CC/C(=N\O)OC(C)=O

- 1: C1-C2-C3-C4 -115°; C2-C3-C4-N5 -148°; C4-N5-O6-H16 179°; C3-C4-O7-C8 65°; C4-O7-C8-C9 -174° | 0.00
- 2: C1-C2-C3-C4 -119°; C2-C3-C4-N5 -88°; C4-N5-O6-H16 -178°; C3-C4-O7-C8 74°; C4-O7-C8-C9 -179° | 0.60
- 3: C1-C2-C3-C4 -115°; C2-C3-C4-N5 -130°; C4-N5-O6-H16 178°; C3-C4-O7-C8 -94°; C4-O7-C8-C9 177° | 0.88
- 4: C1-C2-C3-C4 118°; C2-C3-C4-N5 -73°; C4-N5-O6-H16 -180°; C3-C4-O7-C8 -63°; C4-O7-C8-C9 178° | 1.47

C=CC/C(=N/O)Oc1ccccc1

- 1: C1-C2-C3-C4 -118°; C2-C3-C4-N5 -115°; C4-N5-O6-H19 179°; C3-C4-O7-C8 45°; C4-O7-C8-C9 -137° | 0.00
- 2: C1-C2-C3-C4 118°; C2-C3-C4-N5 115°; C4-N5-O6-H19 -180°; C3-C4-O7-C8 -48°; C4-O7-C8-C9 -46° | 0.00
- 3: C1-C2-C3-C4 -117°; C2-C3-C4-N5 118°; C4-N5-O6-H19 180°; C3-C4-O7-C8 124°; C4-O7-C8-C9 -25° | 0.03
- 4: C1-C2-C3-C4 -108°; C2-C3-C4-N5 -113°; C4-N5-O6-H19 179°; C3-C4-O7-C8 -122°; C4-O7-C8-C9 -167° | 0.24
- 5: C1-C2-C3-C4 12°; C2-C3-C4-N5 -112°; C4-N5-O6-H19 0°; C3-C4-O7-C8 42°; C4-O7-C8-C9 56° | 0.90